Tautomeric equilibria (computed, gas phase, 298.15 K, from a machine-learned potential, ±0.4 kcal/mol)

| tautomer A | tautomer B | ΔH (A to B) (kcal/mol) | ΔG (A to B) (kcal/mol) |
| --- | --- | --- | --- |
| CN(CC=NO)C1CS1 | CN(CCN=O)C1CS1 | 16.8 | 16.5 |
| CC#CCC(O)=CCO | CC#CCC(=O)CCO | -9.7 | -10.0 |
| CC#CCC(O)=CCO | CC#CC=C(O)CCO | -5.4 | -5.4 |
| CC(N=O)[N+](=O)[O-] | CC(=NO)[N+](=O)[O-] | -14.9 | -14.3 |
| CC(N=O)[N+](=O)[O-] | CC(N=O)=[N+]([O-])O | 1.6 | 2.5 |
| O=C(O)CC(CF)=NO | O=C(O)C=C(CF)NO | 8.2 | 8.8 |
| O=C(O)CC(CF)=NO | ON=C(C=C(O)O)CF | 13.3 | 14.0 |
| O=C(O)CC(CF)=NO | O=NC(CF)CC(=O)O | 17.3 | 16.8 |
| O=C(O)CC(CF)=NO | O=NC(C=C(O)O)CF | 37.7 | 38.2 |